## Bond dissociation enthalpies (calculated, gas phase, 298.15 K, ±2 kJ/mol)

### COC(=O)C(CCN(C)C)COC(C)=O

bond	radicals formed	bond dissociation enthalpy (kJ/mol)
C-O	methyl radical, [CH3] + CC(=O)OCC(CCN(C)C)C([O])=O	364.5
C-O	methoxy radical, C[O] + CC(=O)OCC([C]=O)CCN(C)C	417.4
C-C	CO[C]=O + CC(=O)OC[CH]CCN(C)C	383.6
C-C	COC(=O)[CH]COC(C)=O + [CH2]CN(C)C	353.5
C-C	[CH2]C(COC(C)=O)C(=O)OC + [CH2]N(C)C	340.8
C-N	[CH2]CC(COC(C)=O)C(=O)OC + C[N]C	332.0
C-N	C[N]CCC(COC(C)=O)C(=O)OC + methyl radical, [CH3]	325.6
C-C	COC(=O)[CH]CCN(C)C + [CH2]OC(C)=O	345.0
C-O	[CH2]C(CCN(C)C)C(=O)OC + CC([O])=O	368.3
C-O	COC(=O)C(C[O])CCN(C)C + acetyl radical, C[C]=O	413.6
C-C	COC(=O)C(CCN(C)C)CO[C]=O + methyl radical, [CH3]	389.1
C-H	[CH2]OC(=O)C(CCN(C)C)COC(C)=O + hydrogen atom, [H]	405.6
C-H	COC(=O)[C](CCN(C)C)COC(C)=O + hydrogen atom, [H]	381.7
C-H	COC(=O)C([CH]CN(C)C)COC(C)=O + hydrogen atom, [H]	414.2
C-H	COC(=O)C(C[CH]N(C)C)COC(C)=O + hydrogen atom, [H]	383.1
C-H	[CH2]N(C)CCC(COC(C)=O)C(=O)OC + hydrogen atom, [H]	383.6
C-H	COC(=O)C([CH]OC(C)=O)CCN(C)C + hydrogen atom, [H]	409.0
C-H	[CH2]C(=O)OCC(CCN(C)C)C(=O)OC + hydrogen atom, [H]	407.9

### COC(=O)C(CCO)CC(F)(F)F

bond	radicals formed	bond dissociation enthalpy (kJ/mol)
C-O	methyl radical, [CH3] + [O]C(=O)C(CCO)CC(F)(F)F	371.2
C-O	methoxy radical, C[O] + O=[C]C(CCO)CC(F)(F)F	421.6
C-C	CO[C]=O + OCC[CH]CC(F)(F)F	384.1
C-C	COC(=O)[CH]CC(F)(F)F + [CH2]CO	352.0
C-C	[CH2]C(CC(F)(F)F)C(=O)OC + [CH2]O	367.2
C-O	[CH2]CC(CC(F)(F)F)C(=O)OC + hydroxyl radical, [OH]	394.6
C-C	COC(=O)[CH]CCO + [CH2]C(F)(F)F	352.7
C-C	[CH2]C(CCO)C(=O)OC + F[C](F)F	419.4
C-F	COC(=O)C(CCO)C[C](F)F + fluorine atom, [F]	534.3
C-H	[CH2]OC(=O)C(CCO)CC(F)(F)F + hydrogen atom, [H]	417.1
C-H	COC(=O)[C](CCO)CC(F)(F)F + hydrogen atom, [H]	385.8
C-H	COC(=O)C([CH]CO)CC(F)(F)F + hydrogen atom, [H]	415.8
C-H	COC(=O)C(C[CH]O)CC(F)(F)F + hydrogen atom, [H]	397.4
O-H	COC(=O)C(CC[O])CC(F)(F)F + hydrogen atom, [H]	441.0
C-H	COC(=O)C([CH]C(F)(F)F)CCO + hydrogen atom, [H]	426.6

### COC(=O)C(CCOC(C)=O)CC(C)=O

bond	radicals formed	bond dissociation enthalpy (kJ/mol)
C-O	methyl radical, [CH3] + CC(=O)CC(CCOC(C)=O)C([O])=O	365.0
C-O	methoxy radical, C[O] + CC(=O)CC([C]=O)CCOC(C)=O	418.7
C-C	CO[C]=O + CC(=O)C[CH]CCOC(C)=O	386.1
C-C	COC(=O)[CH]CC(C)=O + [CH2]COC(C)=O	353.0
C-C	[CH2]C(CC(C)=O)C(=O)OC + [CH2]OC(C)=O	372.6
C-O	[CH2]CC(CC(C)=O)C(=O)OC + CC([O])=O	370.8
C-O	COC(=O)C(CC[O])CC(C)=O + acetyl radical, C[C]=O	417.3
C-C	COC(=O)C(CCO[C]=O)CC(C)=O + methyl radical, [CH3]	394.4
C-C	COC(=O)[CH]CCOC(C)=O + [CH2]C(C)=O	323.0
C-C	[CH2]C(CCOC(C)=O)C(=O)OC + acetyl radical, C[C]=O	352.1
C-C	COC(=O)C(C[C]=O)CCOC(C)=O + methyl radical, [CH3]	353.0
C-H	[CH2]OC(=O)C(CCOC(C)=O)CC(C)=O + hydrogen atom, [H]	416.3
C-H	COC(=O)[C](CCOC(C)=O)CC(C)=O + hydrogen atom, [H]	379.7
C-H	COC(=O)C([CH]COC(C)=O)CC(C)=O + hydrogen atom, [H]	411.8
C-H	COC(=O)C(C[CH]OC(C)=O)CC(C)=O + hydrogen atom, [H]	409.3
C-H	[CH2]C(=O)OCCC(CC(C)=O)C(=O)OC + hydrogen atom, [H]	409.9
C-H	COC(=O)C([CH]C(C)=O)CCOC(C)=O + hydrogen atom, [H]	383.5
C-H	[CH2]C(=O)CC(CCOC(C)=O)C(=O)OC + hydrogen atom, [H]	404.2

### COC(=O)C(CCS)CC(=O)O

bond	radicals formed	bond dissociation enthalpy (kJ/mol)
C-O	methyl radical, [CH3] + [O]C(=O)C(CCS)CC(=O)O	364.9
C-O	methoxy radical, C[O] + O=[C]C(CCS)CC(=O)O	420.4
C-C	CO[C]=O + O=C(O)C[CH]CCS	383.5
C-C	COC(=O)[CH]CC(=O)O + [CH2]CS	344.9
C-C	[CH2]C(CC(=O)O)C(=O)OC + [CH2]S	345.5
C-S	[CH2]CC(CC(=O)O)C(=O)OC + sulfanyl radical, [SH]	307.3
C-C	COC(=O)[CH]CCS + [CH2]C(=O)O	330.2
C-C	[CH2]C(CCS)C(=O)OC + O=[C]O	387.0
C-O	COC(=O)C(C[C]=O)CCS + hydroxyl radical, [OH]	458.1
C-H	[CH2]OC(=O)C(CCS)CC(=O)O + hydrogen atom, [H]	417.2
C-H	COC(=O)[C](CCS)CC(=O)O + hydrogen atom, [H]	381.3
C-H	COC(=O)C([CH]CS)CC(=O)O + hydrogen atom, [H]	413.9
C-H	COC(=O)C(C[CH]S)CC(=O)O + hydrogen atom, [H]	388.4
S-H	COC(=O)C(CC[S])CC(=O)O + hydrogen atom, [H]	360.9
C-H	COC(=O)C([CH]C(=O)O)CCS + hydrogen atom, [H]	399.7
O-H	COC(=O)C(CCS)CC([O])=O + hydrogen atom, [H]	459.3

### COC(=O)CC(C)CCN(C)C

bond	radicals formed	bond dissociation enthalpy (kJ/mol)
C-O	methyl radical, [CH3] + CC(CCN(C)C)CC([O])=O	363.2
C-O	methoxy radical, C[O] + CC(C[C]=O)CCN(C)C	421.6
C-C	CO[C]=O + [CH2]C(C)CCN(C)C	399.8
C-C	[CH2]C(=O)OC + C[CH]CCN(C)C	359.5
C-C	COC(=O)C[CH]CCN(C)C + methyl radical, [CH3]	371.0
C-C	C[CH]CC(=O)OC + [CH2]CN(C)C	373.0
C-C	[CH2]C(C)CC(=O)OC + [CH2]N(C)C	344.0
C-N	[CH2]CC(C)CC(=O)OC + C[N]C	336.0
C-N	C[N]CCC(C)CC(=O)OC + methyl radical, [CH3]	331.0
C-H	[CH2]OC(=O)CC(C)CCN(C)C + hydrogen atom, [H]	416.8
C-H	COC(=O)[CH]C(C)CCN(C)C + hydrogen atom, [H]	400.5
C-H	COC(=O)C[C](C)CCN(C)C + hydrogen atom, [H]	402.8
C-H	[CH2]C(CCN(C)C)CC(=O)OC + hydrogen atom, [H]	425.6
C-H	COC(=O)CC(C)[CH]CN(C)C + hydrogen atom, [H]	413.0
C-H	COC(=O)CC(C)C[CH]N(C)C + hydrogen atom, [H]	387.4
C-H	[CH2]N(C)CCC(C)CC(=O)OC + hydrogen atom, [H]	394.3

### COC(=O)CC(C=O)CCC(C)(C)C

bond	radicals formed	bond dissociation enthalpy (kJ/mol)
C-O	methyl radical, [CH3] + CC(C)(C)CCC(C=O)CC([O])=O	369.1
C-O	methoxy radical, C[O] + CC(C)(C)CCC(C=O)C[C]=O	423.3
C-C	CO[C]=O + [CH2]C(C=O)CCC(C)(C)C	394.4
C-C	[CH2]C(=O)OC + CC(C)(C)CC[CH]C=O	319.0
C-C	COC(=O)C[CH]CCC(C)(C)C + formyl radical, [CH]=O	349.1
C-C	COC(=O)C[CH]C=O + [CH2]CC(C)(C)C	333.4
C-C	[CH2]C(C=O)CC(=O)OC + [CH2]C(C)(C)C	371.2
C-C	[CH2]CC(C=O)CC(=O)OC + tert-butyl radical, C[C](C)C	358.3
C-C	COC(=O)CC(C=O)CC[C](C)C + methyl radical, [CH3]	366.0
C-H	[CH2]OC(=O)CC(C=O)CCC(C)(C)C + hydrogen atom, [H]	416.7
C-H	COC(=O)[CH]C(C=O)CCC(C)(C)C + hydrogen atom, [H]	395.9
C-H	COC(=O)C[C](C=O)CCC(C)(C)C + hydrogen atom, [H]	366.3
C-H	COC(=O)CC([C]=O)CCC(C)(C)C + hydrogen atom, [H]	375.6
C-H	COC(=O)CC([CH]CC(C)(C)C)C=O + hydrogen atom, [H]	412.6
C-H	COC(=O)CC(C=O)C[CH]C(C)(C)C + hydrogen atom, [H]	413.9
C-H	[CH2]C(C)(C)CCC(C=O)CC(=O)OC + hydrogen atom, [H]	428.3

### COC(=O)CC(CCC=O)C(F)(F)F

bond	radicals formed	bond dissociation enthalpy (kJ/mol)
C-O	methyl radical, [CH3] + [O]C(=O)CC(CCC=O)C(F)(F)F	372.6
C-O	methoxy radical, C[O] + O=[C]CC(CCC=O)C(F)(F)F	422.5
C-C	CO[C]=O + [CH2]C(CCC=O)C(F)(F)F	392.1
C-C	[CH2]C(=O)OC + O=CCC[CH]C(F)(F)F	359.5
C-C	COC(=O)C[CH]C(F)(F)F + [CH2]CC=O	376.5
C-C	[CH2]C(CC(=O)OC)C(F)(F)F + [CH2]C=O	346.7
C-C	[CH2]CC(CC(=O)OC)C(F)(F)F + formyl radical, [CH]=O	348.6
C-C	COC(=O)C[CH]CCC=O + F[C](F)F	411.4
C-F	COC(=O)CC(CCC=O)[C](F)F + fluorine atom, [F]	529.3
C-H	[CH2]OC(=O)CC(CCC=O)C(F)(F)F + hydrogen atom, [H]	413.2
C-H	COC(=O)[CH]C(CCC=O)C(F)(F)F + hydrogen atom, [H]	400.9
C-H	COC(=O)C[C](CCC=O)C(F)(F)F + hydrogen atom, [H]	406.7
C-H	COC(=O)CC([CH]CC=O)C(F)(F)F + hydrogen atom, [H]	415.1
C-H	COC(=O)CC(C[CH]C=O)C(F)(F)F + hydrogen atom, [H]	375.2
C-H	COC(=O)CC(CC[C]=O)C(F)(F)F + hydrogen atom, [H]	375.7

### COC(=O)CC(CCSC)OC(C)=O

bond	radicals formed	bond dissociation enthalpy (kJ/mol)
C-O	methyl radical, [CH3] + CSCCC(CC([O])=O)OC(C)=O	367.1
C-O	methoxy radical, C[O] + CSCCC(C[C]=O)OC(C)=O	420.0
C-C	CO[C]=O + [CH2]C(CCSC)OC(C)=O	395.5
C-C	[CH2]C(=O)OC + CSCC[CH]OC(C)=O	358.3
C-C	COC(=O)C[CH]OC(C)=O + [CH2]CSC	374.4
C-C	[CH2]C(CC(=O)OC)OC(C)=O + [CH2]SC	347.7
C-S	[CH2]CC(CC(=O)OC)OC(C)=O + C[S]	304.7
C-S	COC(=O)CC(CC[S])OC(C)=O + methyl radical, [CH3]	305.4
C-O	COC(=O)C[CH]CCSC + CC([O])=O	376.8
C-O	COC(=O)CC([O])CCSC + acetyl radical, C[C]=O	420.7
C-C	COC(=O)CC(CCSC)O[C]=O + methyl radical, [CH3]	394.5
C-H	[CH2]OC(=O)CC(CCSC)OC(C)=O + hydrogen atom, [H]	416.9
C-H	COC(=O)[CH]C(CCSC)OC(C)=O + hydrogen atom, [H]	401.7
C-H	COC(=O)C[C](CCSC)OC(C)=O + hydrogen atom, [H]	415.8
C-H	COC(=O)CC([CH]CSC)OC(C)=O + hydrogen atom, [H]	415.7
C-H	COC(=O)CC(C[CH]SC)OC(C)=O + hydrogen atom, [H]	386.2
C-H	[CH2]SCCC(CC(=O)OC)OC(C)=O + hydrogen atom, [H]	390.7
C-H	[CH2]C(=O)OC(CCSC)CC(=O)OC + hydrogen atom, [H]	414.0